Conformers, calculated (gas phase, atoms numbered as in the SMILES, hydrogens last, from a machine-learned potential, ±0.1 kcal/mol):

CC[C@@H]1CC[C@H](OC(C)=O)C1=O

conformer,shape,ΔE (kcal/mol)
1,C1-C2-C3-C4 178°; C5-C6-O7-C8 -72°; C6-O7-C8-C9 -177°,0.00
2,C1-C2-C3-C4 -73°; C5-C6-O7-C8 -70°; C6-O7-C8-C9 -177°,0.03
3,C1-C2-C3-C4 -74°; C5-C6-O7-C8 157°; C6-O7-C8-C9 173°,0.22
4,C1-C2-C3-C4 55°; C5-C6-O7-C8 160°; C6-O7-C8-C9 173°,0.33
5,C1-C2-C3-C4 -64°; C5-C6-O7-C8 85°; C6-O7-C8-C9 179°,0.82

CC[C@@H]1CC[C@H](OC(F)(F)F)C1=O

conformer,shape,ΔE (kcal/mol)
1,C1-C2-C3-C4 -66°; C5-C6-O7-C8 103°; C6-O7-C8-F9 -56°,0.00
2,C1-C2-C3-C4 55°; C5-C6-O7-C8 136°; C6-O7-C8-F9 176°,0.05
3,C1-C2-C3-C4 -177°; C5-C6-O7-C8 95°; C6-O7-C8-F9 63°,0.15
4,C1-C2-C3-C4 -66°; C5-C6-O7-C8 138°; C6-O7-C8-F9 58°,0.27
5,C1-C2-C3-C4 60°; C5-C6-O7-C8 140°; C6-O7-C8-F9 180°,0.57

CC[C@@H]1CC[C@H](Oc2ccccc2)C1=O

conformer,shape,ΔE (kcal/mol)
1,C1-C2-C3-C4 64°; C5-C6-O7-C8 171°; C6-O7-C8-C9 7°,0.00
2,C1-C2-C3-C4 -174°; C5-C6-O7-C8 172°; C6-O7-C8-C9 -173°,0.55
3,C1-C2-C3-C4 -74°; C5-C6-O7-C8 154°; C6-O7-C8-C9 18°,0.95
4,C1-C2-C3-C4 58°; C5-C6-O7-C8 79°; C6-O7-C8-C9 0°,1.36
5,C1-C2-C3-C4 -174°; C5-C6-O7-C8 150°; C6-O7-C8-C9 -157°,1.43

CC[C@@H]1CC[C@H](S)C1=O

conformer,shape,ΔE (kcal/mol)
1,C1-C2-C3-C4 -66°; C5-C6-S7-H21 -164°,0.00
2,C1-C2-C3-C4 58°; C5-C6-S7-H21 -163°,0.34
3,C1-C2-C3-C4 -166°; C5-C6-S7-H21 -164°,0.86
4,C1-C2-C3-C4 55°; C5-C6-S7-H21 -147°,1.36
5,C1-C2-C3-C4 -174°; C5-C6-S7-H21 -158°,1.47

CC[C@@H]1CC[C@@H]([N+](=O)[O-])C1=O

conformer,shape,ΔE (kcal/mol)
1,C1-C2-C3-C4 -66°; C5-C6-N7-O8 -130°,0.00
2,C1-C2-C3-C4 58°; C5-C6-N7-O8 51°,0.40
3,C1-C2-C3-C4 -166°; C5-C6-N7-O8 56°,0.69
4,C1-C2-C3-C4 -74°; C5-C6-N7-O8 80°,1.19
5,C1-C2-C3-C4 55°; C5-C6-N7-O8 77°,1.38

CC[C@@H]1CC[C@H]([N+](=O)[O-])C1=O

conformer,shape,ΔE (kcal/mol)
1,C1-C2-C3-C4 -65°; C5-C6-N7-O8 112°,0.00
2,C1-C2-C3-C4 59°; C5-C6-N7-O8 -61°,0.35
3,C1-C2-C3-C4 -177°; C5-C6-N7-O8 127°,0.47
4,C1-C2-C3-C4 -71°; C5-C6-N7-O8 134°,0.51
5,C1-C2-C3-C4 -167°; C5-C6-N7-O8 112°,0.79